Computed enthalpies of homolysis of C=CCCC(=N)OCOC (isolated molecules, 298.15 K, machine-learned potential, ±0.02 eV)

bond: radicals formed; enthalpy of homolysis (eV)
C-C: vinyl radical, [CH]=C + [CH2]CC(=N)OCOC; 4.381
C-C: allyl radical, [CH2]C=C + [CH2]C(=N)OCOC; 2.992
C-C: [CH2]CC=C + COCO[C]=N; 4.085
C-O: C=CCC[C]=N + COC[O]; 4.098
C-O: C=CCCC(=N)[O] + [CH2]OC; 3.493
C-O: [CH2]OC(=N)CCC=C + methoxy radical, C[O]; 3.854
C-O: C=CCCC(=N)OC[O] + methyl radical, [CH3]; 3.571
C-H: [CH]=CCCC(=N)OCOC + hydrogen atom, [H]; 4.811
C-H: C=[C]CCC(=N)OCOC + hydrogen atom, [H]; 4.690
C-H: C=C[CH]CC(=N)OCOC + hydrogen atom, [H]; 3.730
C-H: C=CC[CH]C(=N)OCOC + hydrogen atom, [H]; 4.027
N-H: C=CCCC(=[N])OCOC + hydrogen atom, [H]; 4.261
C-H: C=CCCC(=N)O[CH]OC + hydrogen atom, [H]; 4.252
C-H: [CH2]OCOC(=N)CCC=C + hydrogen atom, [H]; 4.240